## Bond dissociation enthalpy by substituent (calculated, isolated molecules, 298.15 K, from a machine-learned potential, ±0.5 kcal/mol)

substituent: molecule; product; bond dissociation enthalpy (kcal/mol)
bromo: CCCC(=O)NCBr; CCCC(=O)N[CH]Br + [H]; 95.9
acetoxy: CCCC(=O)NCOC(C)=O; CCCC(=O)N[CH]OC(C)=O + [H]; 98.1
tert-butyl: CCCC(=O)NCC(C)(C)C; CCCC(=O)N[CH]C(C)(C)C + [H]; 94.9
4-aminophenyl: CCCC(=O)NCc1ccc(N)cc1; CCCC(=O)N[CH]c1ccc(N)cc1 + [H]; 82.7
trifluoromethyl: CCCC(=O)NCC(F)(F)F; CCCC(=O)N[CH]C(F)(F)F + [H]; 95.6
ethyl: CCCNC(=O)CCC; CC[CH]NC(=O)CCC + [H]; 93.9
methylthio: CCCC(=O)NCSC; CCCC(=O)N[CH]SC + [H]; 92.0
methoxycarbonyl: CCCC(=O)NCC(=O)OC; CCCC(=O)N[CH]C(=O)OC + [H]; 84.1
acetamido: CCCC(=O)NCNC(C)=O; CCCC(=O)N[CH]NC(C)=O + [H]; 92.6
cyano: CCCC(=O)NCC#N; CCCC(=O)N[CH]C#N + [H]; 84.5
aminomethyl: CCCC(=O)NCCN; CCCC(=O)N[CH]CN + [H]; 92.1
dimethylamino: CCCC(=O)NCN(C)C; CCCC(=O)N[CH]N(C)C + [H]; 93.1
isopropyl: CCCC(=O)NCC(C)C; CCCC(=O)N[CH]C(C)C + [H]; 94.5
chloro: CCCC(=O)NCCl; CCCC(=O)N[CH]Cl + [H]; 94.9
vinyl: C=CCNC(=O)CCC; C=C[CH]NC(=O)CCC + [H]; 79.2
nitro: CCCC(=O)NC[N+](=O)[O-]; CCCC(=O)N[CH][N+](=O)[O-] + [H]; 88.0
cyclopropyl: CCCC(=O)NCC1CC1; CCCC(=O)N[CH]C1CC1 + [H]; 93.8
formyl: CCCC(=O)NCC=O; CCCC(=O)N[CH]C=O + [H]; 79.8
methoxy: CCCC(=O)NCOC; CCCC(=O)N[CH]OC + [H]; 94.7
hydroxymethyl: CCCC(=O)NCCO; CCCC(=O)N[CH]CO + [H]; 94.4